Conformers, computed (isolated molecules, atoms numbered as in the SMILES, hydrogens last, ±0.1 kcal/mol)

Sc1nnc(C#C[C@@H]2C[C@@H]3C[C@@H]4CCC[C@@]43S2)s1:

| conformer | shape | relative energy (kcal/mol) |
| --- | --- | --- |
| 1 | H19-S1-C2-N3 0° | 0.00 |
| 2 | H19-S1-C2-N3 0° | 0.12 |
| 3 | H19-S1-C2-N3 1° | 0.72 |
| 4 | H19-S1-C2-N3 -179° | 1.00 |
| 5 | H19-S1-C2-N3 -179° | 1.19 |

Sc1nnc(C#C[C@@H]2C[C@@H]3C[C@H]4CCC[C@]43S2)s1:

| conformer | shape | relative energy (kcal/mol) |
| --- | --- | --- |
| 1 | H19-S1-C2-N3 1° | 0.00 |
| 2 | H19-S1-C2-N3 179° | 0.97 |
| 3 | H19-S1-C2-N3 0° | 3.02 |
| 4 | H19-S1-C2-N3 180° | 4.00 |
| 5 | H19-S1-C2-N3 -179° | 4.00 |

Sc1nncnc1CCCc1ccccc1:

| conformer | shape | relative energy (kcal/mol) |
| --- | --- | --- |
| 1 | H17-S1-C2-N3 -1°; N6-C7-C8-C9 48°; C7-C8-C9-C10 82°; C8-C9-C10-C11 -56°; C9-C10-C11-C12 110° | 0.00 |
| 2 | H17-S1-C2-N3 1°; N6-C7-C8-C9 96°; C7-C8-C9-C10 176°; C8-C9-C10-C11 -62°; C9-C10-C11-C12 107° | 0.02 |
| 3 | H17-S1-C2-N3 -1°; N6-C7-C8-C9 -24°; C7-C8-C9-C10 -63°; C8-C9-C10-C11 -54°; C9-C10-C11-C12 -76° | 0.07 |
| 4 | H17-S1-C2-N3 1°; N6-C7-C8-C9 21°; C7-C8-C9-C10 64°; C8-C9-C10-C11 54°; C9-C10-C11-C12 -100° | 0.08 |
| 5 | H17-S1-C2-N3 1°; N6-C7-C8-C9 98°; C7-C8-C9-C10 -70°; C8-C9-C10-C11 -67°; C9-C10-C11-C12 99° | 0.22 |

Sc1nnnn1CCC[C@@H]1S[C@@H]2CC[C@@H]2[C@@H]2CCC[C@@H]21:

| conformer | shape | relative energy (kcal/mol) |
| --- | --- | --- |
| 1 | H21-S1-C2-N3 5°; N5-N6-C7-C8 94°; N6-C7-C8-C9 -177°; C7-C8-C9-C10 -53°; C8-C9-C10-S11 -55° | 0.00 |
| 2 | H21-S1-C2-N3 8°; N5-N6-C7-C8 75°; N6-C7-C8-C9 64°; C7-C8-C9-C10 178°; C8-C9-C10-S11 -177° | 0.11 |
| 3 | H21-S1-C2-N3 -6°; N5-N6-C7-C8 -91°; N6-C7-C8-C9 179°; C7-C8-C9-C10 61°; C8-C9-C10-S11 179° | 0.57 |
| 4 | H21-S1-C2-N3 3°; N5-N6-C7-C8 94°; N6-C7-C8-C9 176°; C7-C8-C9-C10 176°; C8-C9-C10-S11 -178° | 0.61 |
| 5 | H21-S1-C2-N3 4°; N5-N6-C7-C8 72°; N6-C7-C8-C9 65°; C7-C8-C9-C10 65°; C8-C9-C10-S11 -179° | 0.75 |

Sc1nnnn1CCC[C@@H]1S[C@@H]2CC[C@@H]2[C@H]2CCC[C@@H]21:

| conformer | shape | relative energy (kcal/mol) |
| --- | --- | --- |
| 1 | H21-S1-C2-N3 7°; N5-N6-C7-C8 99°; N6-C7-C8-C9 -54°; C7-C8-C9-C10 -58°; C8-C9-C10-S11 -54°; C9 on C10 axial; C13 on C12 axial; C14 on C15 axial; C17 on C16 equatorial; C19 on C20 equatorial | 0.00 |
| 2 | H21-S1-C2-N3 9°; N5-N6-C7-C8 92°; N6-C7-C8-C9 -177°; C7-C8-C9-C10 -55°; C8-C9-C10-S11 -44°; C9 on C10 axial; C13 on C12 axial; C14 on C15 axial; C17 on C16 equatorial; C19 on C20 equatorial | 1.38 |
| 3 | H21-S1-C2-N3 -146°; N5-N6-C7-C8 -51°; N6-C7-C8-C9 -54°; C7-C8-C9-C10 -53°; C8-C9-C10-S11 -46°; C9 on C10 axial; C13 on C12 axial; C14 on C15 axial; C17 on C16 equatorial; C19 on C20 equatorial | 1.91 |
| 4 | H21-S1-C2-N3 5°; N5-N6-C7-C8 97°; N6-C7-C8-C9 -179°; C7-C8-C9-C10 -178°; C8-C9-C10-S11 -58°; C9 on C10 axial; C13 on C12 axial; C14 on C15 axial; C17 on C16 equatorial; C19 on C20 equatorial | 1.99 |

Sc1nnnn1CCC[C@@H]1S[C@@H]2CC[C@H]2[C@@H]2CCC[C@@H]21:

| conformer | shape | relative energy (kcal/mol) |
| --- | --- | --- |
| 1 | H21-S1-C2-N3 102°; N5-N6-C7-C8 -102°; N6-C7-C8-C9 54°; C7-C8-C9-C10 -78°; C8-C9-C10-S11 -57°; C9 on C10 equatorial; C13 on C12 equatorial; C14 on C15 equatorial; C17 on C16 equatorial; C19 on C20 axial | 0.00 |
| 2 | H21-S1-C2-N3 6°; N5-N6-C7-C8 100°; N6-C7-C8-C9 -56°; C7-C8-C9-C10 -55°; C8-C9-C10-S11 -55°; C9 on C10 equatorial; C13 on C12 equatorial; C14 on C15 equatorial; C17 on C16 equatorial; C19 on C20 axial | 0.57 |
| 3 | H21-S1-C2-N3 7°; N5-N6-C7-C8 88°; N6-C7-C8-C9 -175°; C7-C8-C9-C10 -55°; C8-C9-C10-S11 -53°; C9 on C10 equatorial; C13 on C12 equatorial; C14 on C15 equatorial; C17 on C16 equatorial; C19 on C20 axial | 2.06 |
| 4 | H21-S1-C2-N3 6°; N5-N6-C7-C8 70°; N6-C7-C8-C9 62°; C7-C8-C9-C10 179°; C8-C9-C10-S11 -173°; C9 on C10 equatorial; C13 on C12 equatorial; C14 on C15 equatorial; C17 on C16 equatorial; C19 on C20 axial | 2.17 |
| 5 | H21-S1-C2-N3 160°; N5-N6-C7-C8 100°; N6-C7-C8-C9 -57°; C7-C8-C9-C10 -55°; C8-C9-C10-S11 -55°; C9 on C10 equatorial; C13 on C12 equatorial; C14 on C15 equatorial; C17 on C16 equatorial; C19 on C20 axial | 2.36 |